# Conformers, calculated (isolated molecules, atoms numbered as in the SMILES, hydrogens last, machine-learned potential, ±0.4 kJ/mol)

## OCCc1ccc(C2CC2)[nH]1

| conformer | shape | energy above the lowest (kJ/mol) |
| --- | --- | --- |
| 1 | H12-O1-C2-C3 177°; O1-C2-C3-C4 -68°; C2-C3-C4-C5 -130°; C6-C7-C8-C9 -101°; hydrogen bond N11-H···O1 2.24 Å | 0.00 |
| 2 | H12-O1-C2-C3 -71°; O1-C2-C3-C4 -66°; C2-C3-C4-C5 -137°; C6-C7-C8-C9 31°; hydrogen bond N11-H···O1 2.19 Å | 1.15 |
| 3 | H12-O1-C2-C3 -48°; O1-C2-C3-C4 60°; C2-C3-C4-C5 -94°; C6-C7-C8-C9 -98° | 1.56 |
| 4 | H12-O1-C2-C3 -178°; O1-C2-C3-C4 67°; C2-C3-C4-C5 127°; C6-C7-C8-C9 -144°; hydrogen bond N11-H···O1 2.21 Å | 2.35 |
| 5 | H12-O1-C2-C3 55°; O1-C2-C3-C4 -60°; C2-C3-C4-C5 -36°; C6-C7-C8-C9 -104° | 4.06 |

## O=C(O)OC(=O)n1cnnc1C#C[C@H]1CCCO[C@@H]2SCC[C@H]2C1

| conformer | shape | energy above the lowest (kJ/mol) |
| --- | --- | --- |
| 1 | O1-C2-O3-H25 179°; O1-C2-O4-C5 -180°; C2-O4-C5-O6 1°; O4-C5-N7-C8 -178°; hydrogen bond O3-H···O6 1.68 Å | 0.00 |
| 2 | O1-C2-O3-H25 -180°; O1-C2-O4-C5 180°; C2-O4-C5-O6 0°; O4-C5-N7-C8 179°; hydrogen bond O3-H···O6 1.68 Å | 3.85 |
| 3 | O1-C2-O3-H25 -180°; O1-C2-O4-C5 180°; C2-O4-C5-O6 0°; O4-C5-N7-C8 179°; hydrogen bond O3-H···O6 1.68 Å | 4.01 |
| 4 | O1-C2-O3-H25 3°; O1-C2-O4-C5 -148°; C2-O4-C5-O6 27°; O4-C5-N7-C8 -173° | 13.71 |
| 5 | O1-C2-O3-H25 0°; O1-C2-O4-C5 31°; C2-O4-C5-O6 33°; O4-C5-N7-C8 -167° | 14.62 |

## O=C(O)C/C=C/C=C/F

| conformer | shape | energy above the lowest (kJ/mol) |
| --- | --- | --- |
| 1 | O1-C2-O3-H10 0°; O1-C2-C4-C5 -12°; C2-C4-C5-C6 -130°; C5-C6-C7-C8 180° | 0.00 |
| 2 | O1-C2-O3-H10 -1°; O1-C2-C4-C5 -24°; C2-C4-C5-C6 -2°; C5-C6-C7-C8 -180° | 5.93 |
| 3 | O1-C2-O3-H10 0°; O1-C2-C4-C5 -8°; C2-C4-C5-C6 -124°; C5-C6-C7-C8 -39° | 10.34 |
| 4 | O1-C2-O3-H10 0°; O1-C2-C4-C5 11°; C2-C4-C5-C6 131°; C5-C6-C7-C8 -40° | 11.38 |

## O=C(O)C/C=C\C=C\F

| conformer | shape | energy above the lowest (kJ/mol) |
| --- | --- | --- |
| 1 | O1-C2-O3-H10 0°; O1-C2-C4-C5 -9°; C2-C4-C5-C6 -149°; C5-C6-C7-C8 -180° | 0.00 |
| 2 | O1-C2-O3-H10 1°; O1-C2-C4-C5 -110°; C2-C4-C5-C6 100°; C5-C6-C7-C8 178° | 1.56 |
| 3 | O1-C2-O3-H10 -1°; O1-C2-C4-C5 95°; C2-C4-C5-C6 -101°; C5-C6-C7-C8 41° | 5.44 |
| 4 | O1-C2-O3-H10 0°; O1-C2-C4-C5 -2°; C2-C4-C5-C6 -145°; C5-C6-C7-C8 -41° | 10.14 |